# Geometry and vibrations, computed (isolated molecules, Å, at the energy minimum)

## NS(=O)(=O)c1ccc([N+](=O)[O-])cn1, C5H5N3O4S

Harmonic vibrations (cm^-1): 36, 58, 66, 132, 190, 236, 248, 305, 329, 388, 416, 449, 467, 496, 527, 542, 580, 634, 664, 727, 767, 777, 869, 879, 900, 972, 1010, 1037, 1094, 1126, 1152, 1159, 1224, 1284, 1300, 1387, 1408, 1432, 1488, 1589, 1597, 1621, 1648, 3224, 3225, 3236, 3534, 3651
Zero-point energy: 311.5 kJ/mol
Entropy at 298.15 K (vibrations below 60 cm^-1 counted as 60): 444.8 J/(mol K)
Rotational constants (GHz): 2.223, 0.355, 0.327

18
C5H5N3O4S
S 0.85 2.39 0.48
H 0.36 0.22 2.32
H -1.00 3.35 -0.28
O -0.82 -4.00 0.37
H -0.25 -2.20 1.86
O -0.85 -3.50 -1.75
O 0.45 2.74 1.81
N -0.69 -3.22 -0.57
H -0.35 -1.21 -2.30
C 0.21 -0.15 1.32
N 0.14 0.35 -1.04
C -0.19 -0.92 -1.28
O 2.20 2.46 0.05
C -0.33 -1.84 -0.25
C -0.14 -1.47 1.07
N -0.03 3.28 -0.54
C 0.33 0.70 0.23
H 0.11 3.02 -1.51

## NS(=O)(=O)c1ccc2c(ccc3cc[nH]c32)c1, C12H10N2O2S

Harmonic vibrations (cm^-1): 26, 52, 123, 134, 139, 176, 223, 248, 260, 275, 371, 382, 409, 434, 438, 483, 495, 502, 527, 536, 589, 615, 628, 631, 653, 699, 719, 739, 787, 811, 815, 829, 870, 881, 906, 932, 936, 968, 973, 1012, 1084, 1092, 1096, 1119, 1133, 1173, 1192, 1218, 1228, 1274, 1300, 1342, 1393, 1400, 1410, 1421, 1444, 1490, 1503, 1538, 1568, 1591, 1615, 1641, 1674, 3174, 3182, 3200, 3200, 3211, 3254, 3273, 3533, 3647, 3692
Zero-point energy: 535.5 kJ/mol
Entropy at 298.15 K (vibrations below 60 cm^-1 counted as 60): 484.0 J/(mol K)
Rotational constants (GHz): 1.341, 0.220, 0.196

27
C12H10N2O2S
H -3.06 0.95 1.56
C -0.50 -0.49 1.36
C 1.58 -1.36 0.55
N -2.91 1.28 0.63
H 2.16 -0.84 -1.43
H -1.14 2.00 -3.34
C -2.00 1.64 -1.38
C 1.42 -0.73 -0.66
N 3.88 -1.49 1.89
C -1.82 0.99 -0.16
C -0.70 0.18 0.14
H 4.66 -1.03 1.44
H -1.24 -0.41 2.15
C -3.24 2.35 -1.31
O 2.58 -3.54 1.52
H -4.68 2.45 0.38
H 0.76 -1.79 2.50
C 0.27 0.07 -0.89
H 0.85 0.61 -2.90
C -1.01 1.50 -2.39
O 3.71 -2.44 -0.42
S 2.99 -2.37 0.81
C 0.62 -1.26 1.57
H -3.69 2.95 -2.08
C 0.09 0.73 -2.14
H 4.17 -2.08 2.66
C -3.76 2.10 -0.07

## NS(=O)(=O)c1ccc2cc(O)ccc2c1, C10H9NO3S

Harmonic vibrations (cm^-1): 30, 59, 132, 141, 170, 189, 246, 270, 287, 374, 379, 392, 409, 427, 478, 480, 496, 509, 531, 573, 590, 635, 672, 673, 760, 769, 811, 822, 832, 867, 886, 932, 945, 978, 983, 983, 1094, 1105, 1146, 1167, 1180, 1193, 1206, 1247, 1288, 1316, 1373, 1404, 1418, 1425, 1462, 1510, 1561, 1590, 1632, 1648, 1678, 3164, 3182, 3187, 3200, 3209, 3212, 3535, 3650, 3837
Zero-point energy: 469.7 kJ/mol
Entropy at 298.15 K (vibrations below 60 cm^-1 counted as 60): 465.8 J/(mol K)
Rotational constants (GHz): 1.736, 0.266, 0.242

24
C10H9NO3S
N -3.61 0.06 1.91
H 3.89 1.79 -0.48
H -3.59 0.77 2.62
H 4.65 -1.55 -1.08
O -4.16 -0.00 -0.49
S -3.29 0.68 0.42
C 3.05 1.11 -0.46
H 1.58 2.59 -0.02
H -4.48 -0.46 1.89
H 2.47 -2.22 -0.86
C 3.30 -0.26 -0.69
C -1.41 -1.23 -0.15
C -1.65 0.14 0.10
C -0.63 1.05 0.09
H 0.05 -2.71 -0.61
C -0.14 -1.66 -0.41
C 0.95 -0.75 -0.42
H -0.84 2.10 0.27
C 1.78 1.54 -0.20
O 4.60 -0.60 -0.93
C 2.27 -1.17 -0.68
C 0.70 0.63 -0.18
O -3.26 2.10 0.51
H -2.24 -1.93 -0.16

## NS(=O)(=O)c1ccc2cc(S(=O)(=O)c3ccoc3)ccc2c1, C14H11NO5S2

Harmonic vibrations (cm^-1): 16, 26, 32, 46, 60, 100, 129, 152, 168, 174, 186, 199, 218, 294, 300, 338, 348, 361, 389, 398, 407, 453, 488, 493, 499, 523, 544, 552, 573, 613, 616, 627, 643, 665, 677, 722, 752, 777, 802, 825, 828, 842, 873, 879, 887, 918, 932, 934, 964, 976, 984, 989, 1035, 1089, 1097, 1103, 1106, 1153, 1173, 1176, 1193, 1196, 1209, 1251, 1261, 1264, 1285, 1359, 1382, 1400, 1406, 1415, 1422, 1428, 1498, 1536, 1539, 1589, 1595, 1621, 1634, 1672, 3187, 3188, 3197, 3202, 3207, 3211, 3271, 3294, 3299, 3540, 3657
Zero-point energy: 619.3 kJ/mol
Entropy at 298.15 K (vibrations below 60 cm^-1 counted as 60): 591.8 J/(mol K)
Rotational constants (GHz): 0.671, 0.097, 0.094

33
C14H11NO5S2
C 0.43 -0.97 -0.00
N 2.89 -3.07 -4.04
H 2.37 -3.11 -4.91
H -0.24 1.76 3.90
O -2.19 -0.67 3.37
O 4.52 -1.50 -3.08
H -0.74 4.43 4.23
H -2.74 1.27 -0.32
C 2.41 -1.96 -0.98
C -1.85 0.67 -0.25
C 2.10 -1.31 -2.20
H 0.81 -0.01 -3.27
O -2.51 4.03 3.23
C -1.54 0.02 0.97
H 1.80 -2.28 1.03
C -2.25 1.85 2.88
C 1.00 -0.51 -2.33
O 2.74 -0.64 -4.61
H 3.30 -2.58 -0.92
H -0.24 -1.27 2.04
C -3.07 2.92 2.70
C -1.31 3.65 3.76
H 3.75 -3.61 -4.06
C 1.58 -1.79 0.09
C -1.02 0.50 -1.32
C -0.43 -0.78 1.10
C -1.09 2.33 3.58
S 3.19 -1.52 -3.57
C 0.14 -0.32 -1.23
O -3.96 0.25 1.87
H -4.04 3.02 2.24
S -2.61 0.24 2.35
H -1.24 0.99 -2.26

## NS(=O)(=O)c1ccc2ccc3[nH]cc(B(O)O)c3c2c1, C12H11BN2O4S

Harmonic vibrations (cm^-1): 27, 39, 49, 88, 94, 123, 160, 174, 220, 248, 259, 284, 295, 316, 333, 381, 427, 437, 446, 457, 474, 503, 516, 526, 547, 549, 568, 582, 607, 620, 637, 659, 681, 686, 716, 730, 793, 802, 807, 824, 849, 866, 889, 949, 959, 976, 982, 1017, 1021, 1057, 1090, 1101, 1129, 1145, 1164, 1198, 1207, 1228, 1244, 1296, 1317, 1360, 1383, 1407, 1415, 1425, 1430, 1454, 1471, 1500, 1555, 1564, 1594, 1614, 1645, 1661, 3178, 3181, 3197, 3208, 3238, 3240, 3532, 3649, 3682, 3854, 3894
Zero-point energy: 602.3 kJ/mol
Entropy at 298.15 K (vibrations below 60 cm^-1 counted as 60): 548.2 J/(mol K)
Rotational constants (GHz): 0.484, 0.234, 0.165

31
C12H11BN2O4S
C 0.32 -0.10 0.53
S -3.18 -1.98 -0.16
N 2.89 2.34 -0.01
H -2.25 2.43 -2.15
H 3.78 2.74 0.21
C 2.19 -0.62 2.07
H 0.61 -2.62 2.82
C 2.92 0.44 1.62
C -1.61 -1.54 0.52
B -0.33 2.42 -1.87
C -1.07 -2.34 1.54
H 3.90 0.66 2.01
O -1.61 2.16 -1.49
C 0.86 2.04 -0.95
C -0.96 -0.44 0.03
H 2.58 -1.26 2.85
H 0.77 3.13 -3.32
H -1.43 0.18 -0.72
C 0.89 -0.91 1.55
C 1.08 1.02 0.06
O -3.93 -2.63 0.87
H -1.63 -3.18 1.93
H -2.34 -2.78 -2.06
C 2.34 1.24 0.61
O -3.69 -0.85 -0.87
C 0.17 -2.02 2.04
C 2.01 2.81 -0.93
H -2.52 -3.98 -0.89
O -0.15 3.07 -3.06
N -2.89 -3.13 -1.29
H 2.25 3.70 -1.50

## NS(=O)(=O)c1ccc2ccsc2c1Cc1ccc[nH]1, C13H12N2O2S2

Harmonic vibrations (cm^-1): 41, 52, 71, 92, 116, 145, 174, 197, 209, 238, 252, 278, 304, 352, 359, 373, 448, 463, 484, 503, 530, 544, 561, 567, 601, 627, 630, 646, 667, 680, 707, 731, 734, 756, 795, 802, 823, 842, 850, 879, 883, 901, 910, 928, 979, 985, 1018, 1049, 1089, 1102, 1118, 1128, 1143, 1154, 1193, 1202, 1225, 1250, 1266, 1306, 1349, 1358, 1381, 1401, 1413, 1450, 1478, 1482, 1490, 1502, 1530, 1593, 1604, 1611, 1623, 3054, 3120, 3194, 3218, 3220, 3240, 3248, 3257, 3279, 3492, 3621, 3646
Zero-point energy: 614.9 kJ/mol
Entropy at 298.15 K (vibrations below 60 cm^-1 counted as 60): 530.8 J/(mol K)
Rotational constants (GHz): 0.492, 0.286, 0.205

31
C13H12N2O2S2
O -2.76 -1.27 2.17
N -2.72 -0.67 -0.20
C -0.30 1.00 -2.26
H 4.16 -2.63 1.34
H -0.34 2.16 0.98
C 4.28 -0.66 0.48
C -0.41 -0.67 1.27
H -1.51 0.96 -4.14
H 5.33 -0.56 0.25
C -0.57 1.59 -1.05
S 3.22 0.65 0.11
H -2.72 -1.66 -0.38
C -2.32 1.99 -2.39
H -2.29 -0.13 -0.94
C 3.65 -1.72 1.04
S -2.15 -0.33 1.29
H 1.15 2.14 0.07
C 0.21 1.61 0.23
H -3.28 2.38 -2.66
O -2.33 1.08 1.49
C -0.04 -1.94 1.75
C 1.27 -2.36 1.72
C -1.41 1.26 -3.12
C 0.53 0.22 0.75
C 1.85 -0.23 0.73
H 0.60 0.46 -2.51
H -0.81 -2.57 2.16
H -2.30 2.54 -0.35
C 2.24 -1.50 1.19
H 1.55 -3.33 2.10
N -1.79 2.19 -1.14